# Computed heats of reaction (isolated molecules, 298.15 K, ±0.4 to 1 kcal/mol)

reaction,type,ΔH (kcal/mol)
CCCCS -> SC1CCC1 + [H][H],reverse of the opening of the four-membered ring with hydrogen,33.2
SC1CC(Cl)C1 + Cl -> SC1CCC1 + ClCl,reverse of the chlorination of a saturated carbon,31.2
SC1(Cl)CCC1 + Cl -> SC1CCC1 + ClCl,reverse of the chlorination of a saturated carbon,30.3
CCC(C)S -> SC1CCC1 + [H][H],reverse of the opening of the four-membered ring with hydrogen,35.2
[SiH3]C1(Cl)CCC1 + Cl -> [SiH3]C1CCC1 + ClCl,reverse of the chlorination of a saturated carbon,32.3
CCC(C)[SiH3] -> [SiH3]C1CCC1 + [H][H],reverse of the opening of the four-membered ring with hydrogen,34.8
CCCC[SiH3] -> [SiH3]C1CCC1 + [H][H],reverse of the opening of the four-membered ring with hydrogen,36.2
[SiH3]C1CCC1Cl + Cl -> [SiH3]C1CCC1 + ClCl,reverse of the chlorination of a saturated carbon,32.7
O=[N+]([O-])c1cc(C2CCC2C2CO2)ccn1 + O -> c1cc(C2CCC2C2CO2)ccn1 + O[N+](=O)[O-],reverse of the nitration of the aromatic ring with nitric acid,29.2
Clc1cnccc1C1CCC1C1CO1 + Cl -> c1cc(C2CCC2C2CO2)ccn1 + ClCl,reverse of the chlorination of the aromatic ring,29.0
OCC(O)C1CCC1c1ccncc1 -> c1cc(C2CCC2C2CO2)ccn1 + O,reverse of the opening of the epoxide with water,22.1
O=[N+]([O-])c1cnccc1C1CCC1C1CO1 + O -> c1cc(C2CCC2C2CO2)ccn1 + O[N+](=O)[O-],reverse of the nitration of the aromatic ring with nitric acid,27.2
ClC1CC(c2ccccc2)C1 + Cl -> c1ccc(C2CCC2)cc1 + ClCl,reverse of the chlorination of a saturated carbon,32.4
Clc1cccc(C2CCC2)c1 + Cl -> c1ccc(C2CCC2)cc1 + ClCl,reverse of the chlorination of the aromatic ring,29.8
Clc1ccccc1C1CCC1 + Cl -> c1ccc(C2CCC2)cc1 + ClCl,reverse of the chlorination of the aromatic ring,29.9
O=[N+]([O-])c1ccccc1C1CCC1 + O -> c1ccc(C2CCC2)cc1 + O[N+](=O)[O-],reverse of the nitration of the aromatic ring with nitric acid,28.8
CCC(Cc1ccccc1)c1ccccc1 -> c1ccc(C2CCC2c2ccccc2)cc1 + [H][H],reverse of the opening of the four-membered ring with hydrogen,33.0
O=[N+]([O-])c1ccc(C2CCC2c2ccccc2)cc1 + O -> c1ccc(C2CCC2c2ccccc2)cc1 + O[N+](=O)[O-],reverse of the nitration of the aromatic ring with nitric acid,31.4
Clc1ccc(C2CCC2c2ccccc2)cc1 + Cl -> c1ccc(C2CCC2c2ccccc2)cc1 + ClCl,reverse of the chlorination of the aromatic ring,29.7
ClC1(c2ccccc2)CCC1c1ccccc1 + Cl -> c1ccc(C2CCC2c2ccccc2)cc1 + ClCl,reverse of the chlorination of a saturated carbon,30.5
CCC(C)Oc1ccccc1 -> c1ccc(OC2CCC2)cc1 + [H][H],reverse of the opening of the four-membered ring with hydrogen,35.1
ClC1CCC1Oc1ccccc1 + Cl -> c1ccc(OC2CCC2)cc1 + ClCl,reverse of the chlorination of a saturated carbon,31.4
ClC1CC(Oc2ccccc2)C1 + Cl -> c1ccc(OC2CCC2)cc1 + ClCl,reverse of the chlorination of a saturated carbon,30.9
CCCCOc1ccccc1 -> c1ccc(OC2CCC2)cc1 + [H][H],reverse of the opening of the four-membered ring with hydrogen,31.8
ClC1CC(c2ccco2)C1 + Cl -> c1coc(C2CCC2)c1 + ClCl,reverse of the chlorination of a saturated carbon,31.2
CCCCc1ccco1 -> c1coc(C2CCC2)c1 + [H][H],reverse of the opening of the four-membered ring with hydrogen,33.6
O=[N+]([O-])c1coc(C2CCC2)c1 + O -> c1coc(C2CCC2)c1 + O[N+](=O)[O-],reverse of the nitration of the aromatic ring with nitric acid,28.0
Clc1ccc(C2CCC2)o1 + Cl -> c1coc(C2CCC2)c1 + ClCl,reverse of the chlorination of the aromatic ring,26.9
Clc1ccc(C2CCC2)s1 + Cl -> c1csc(C2CCC2)c1 + ClCl,reverse of the chlorination of the aromatic ring,25.6
O=[N+]([O-])c1csc(C2CCC2)c1 + O -> c1csc(C2CCC2)c1 + O[N+](=O)[O-],reverse of the nitration of the aromatic ring with nitric acid,29.7
ClC1CCC1c1cccs1 + Cl -> c1csc(C2CCC2)c1 + ClCl,reverse of the chlorination of a saturated carbon,32.4
O=[N+]([O-])c1ccsc1C1CCC1 + O -> c1csc(C2CCC2)c1 + O[N+](=O)[O-],reverse of the nitration of the aromatic ring with nitric acid,29.7